Dissociation curves (computed, isolated molecules, molecules kept rigid in the shapes that they have in contact, zero with the same shapes far apart, from a machine-learned potential, ±0.4 kJ/mol)

nitrogen (N#N) and glyoxal (O=CC=O), N···C

distance (Å): interaction energy (kJ/mol)
2.85: -1.7
3.05: -4.1
3.25: -4.7
3.45: -4.4
3.65: -3.8
3.95: -2.9
4.25: -2.1
4.75: -1.2
5.25: -0.7
6.25: -0.3
7.25: -0.1
9.25: 0.0

OCCC(O)O and bromomethane (CBr), H···Br

2.25: -12.5
2.45: -22.5
2.65: -24.8
2.85: -23.5
3.05: -20.9
3.35: -16.5
3.65: -12.7
4.15: -8.2
4.65: -5.4
5.65: -2.5
6.65: -1.4
8.65: -0.5

fluoroform (FC(F)F) and phenol (Oc1ccccc1), C···C

3.06: -9.5
3.26: -16.3
3.46: -17.8
3.66: -16.9
3.86: -15.0
4.16: -11.9
4.46: -9.1
4.96: -5.8
5.46: -3.7
6.46: -1.7
7.46: -0.9
9.46: -0.3

S=CCl and bromomethane (CBr), Cl···Br

3.52: -7.8
3.72: -11.6
3.92: -12.5
4.12: -11.9
4.32: -10.6
4.62: -8.5
4.92: -6.5
5.42: -4.0
5.92: -2.5
6.92: -1.1
7.92: -0.6
9.92: -0.2

N/C=C/C=C/F and methanol (CO), H···O

1.67: -8.1
1.87: -18.8
2.07: -21.1
2.27: -19.9
2.47: -17.4
2.77: -13.5
3.07: -10.3
3.57: -6.5
4.07: -4.3
5.07: -2.2
6.07: -1.2
8.07: -0.6

N#CCCC=O and phenol (Oc1ccccc1), O···H

1.58: -23.1
1.78: -41.3
1.98: -45.4
2.18: -43.2
2.38: -38.4
2.68: -30.5
2.98: -23.4
3.48: -14.9
3.98: -9.5
4.98: -4.2
5.98: -2.1
7.98: -0.6